Bond strengths (calculated, isolated molecules, 298.15 K, ±2 kJ/mol)

CCC=Cc1cccc(C(=O)OC)c1:

{"bond": "C-C", "radicals_formed": "[CH]=CCC + COC(=O)c1c[c]ccc1", "bond_dissociation_enthalpy_kj_per_mol": 491}
{"bond": "C-H", "radicals_formed": "CCC=Cc1cc[c]c(C(=O)OC)c1 + [H]", "bond_dissociation_enthalpy_kj_per_mol": 477}
{"bond": "C-H", "radicals_formed": "CCC=Cc1[c]c(C(=O)OC)ccc1 + [H]", "bond_dissociation_enthalpy_kj_per_mol": 473}
{"bond": "C-H", "radicals_formed": "CCC=Cc1c[c]cc(C(=O)OC)c1 + [H]", "bond_dissociation_enthalpy_kj_per_mol": 472}
{"bond": "C-H", "radicals_formed": "CCC=Cc1[c]ccc(C(=O)OC)c1 + [H]", "bond_dissociation_enthalpy_kj_per_mol": 469}
{"bond": "C-C", "radicals_formed": "CCC=Cc1c[c]ccc1 + CO[C]=O", "bond_dissociation_enthalpy_kj_per_mol": 451}
{"bond": "C-H", "radicals_formed": "CC[C]=Cc1cccc(C(=O)OC)c1 + [H]", "bond_dissociation_enthalpy_kj_per_mol": 451}
{"bond": "C-H", "radicals_formed": "CCC=[C]c1cccc(C(=O)OC)c1 + [H]", "bond_dissociation_enthalpy_kj_per_mol": 437}
{"bond": "C-H", "radicals_formed": "[CH2]CC=Cc1cccc(C(=O)OC)c1 + [H]", "bond_dissociation_enthalpy_kj_per_mol": 426}
{"bond": "C-O", "radicals_formed": "CCC=Cc1cccc([C]=O)c1 + C[O]", "bond_dissociation_enthalpy_kj_per_mol": 420}
{"bond": "C-C", "radicals_formed": "[CH2]C + [CH]=Cc1cccc(C(=O)OC)c1", "bond_dissociation_enthalpy_kj_per_mol": 420}
{"bond": "C-H", "radicals_formed": "[CH2]OC(=O)c1cccc(C=CCC)c1 + [H]", "bond_dissociation_enthalpy_kj_per_mol": 415}
{"bond": "C-O", "radicals_formed": "CCC=Cc1cccc(C([O])=O)c1 + [CH3]", "bond_dissociation_enthalpy_kj_per_mol": 365}
{"bond": "C-H", "radicals_formed": "C[CH]C=Cc1cccc(C(=O)OC)c1 + [H]", "bond_dissociation_enthalpy_kj_per_mol": 339}
{"bond": "C-C", "radicals_formed": "[CH3] + [CH2]C=Cc1cccc(C(=O)OC)c1", "bond_dissociation_enthalpy_kj_per_mol": 296}

CCC=Cc1cccc(C(C)(C)C)c1:

{"bond": "C-C", "radicals_formed": "[CH]=CCC + CC(C)(C)c1c[c]ccc1", "bond_dissociation_enthalpy_kj_per_mol": 488}
{"bond": "C-H", "radicals_formed": "CCC=Cc1[c]ccc(C(C)(C)C)c1 + [H]", "bond_dissociation_enthalpy_kj_per_mol": 470}
{"bond": "C-H", "radicals_formed": "CCC=Cc1c[c]cc(C(C)(C)C)c1 + [H]", "bond_dissociation_enthalpy_kj_per_mol": 469}
{"bond": "C-H", "radicals_formed": "CCC=Cc1cc[c]c(C(C)(C)C)c1 + [H]", "bond_dissociation_enthalpy_kj_per_mol": 467}
{"bond": "C-H", "radicals_formed": "CCC=Cc1[c]c(C(C)(C)C)ccc1 + [H]", "bond_dissociation_enthalpy_kj_per_mol": 462}
{"bond": "C-H", "radicals_formed": "CC[C]=Cc1cccc(C(C)(C)C)c1 + [H]", "bond_dissociation_enthalpy_kj_per_mol": 451}
{"bond": "C-H", "radicals_formed": "CCC=[C]c1cccc(C(C)(C)C)c1 + [H]", "bond_dissociation_enthalpy_kj_per_mol": 432}
{"bond": "C-H", "radicals_formed": "[CH2]C(C)(C)c1cccc(C=CCC)c1 + [H]", "bond_dissociation_enthalpy_kj_per_mol": 428}
{"bond": "C-H", "radicals_formed": "[CH2]CC=Cc1cccc(C(C)(C)C)c1 + [H]", "bond_dissociation_enthalpy_kj_per_mol": 425}
{"bond": "C-C", "radicals_formed": "[CH2]C + [CH]=Cc1cccc(C(C)(C)C)c1", "bond_dissociation_enthalpy_kj_per_mol": 424}
{"bond": "C-C", "radicals_formed": "CCC=Cc1c[c]ccc1 + C[C](C)C", "bond_dissociation_enthalpy_kj_per_mol": 411}
{"bond": "C-H", "radicals_formed": "C[CH]C=Cc1cccc(C(C)(C)C)c1 + [H]", "bond_dissociation_enthalpy_kj_per_mol": 338}
{"bond": "C-C", "radicals_formed": "CCC=Cc1cccc([C](C)C)c1 + [CH3]", "bond_dissociation_enthalpy_kj_per_mol": 318}
{"bond": "C-C", "radicals_formed": "[CH3] + [CH2]C=Cc1cccc(C(C)(C)C)c1", "bond_dissociation_enthalpy_kj_per_mol": 295}

CCC=Cc1cccc(OC(C)=O)c1:

{"bond": "C-C", "radicals_formed": "[CH]=CCC + CC(=O)Oc1c[c]ccc1", "bond_dissociation_enthalpy_kj_per_mol": 491}
{"bond": "C-H", "radicals_formed": "CCC=Cc1[c]c(OC(C)=O)ccc1 + [H]", "bond_dissociation_enthalpy_kj_per_mol": 478}
{"bond": "C-H", "radicals_formed": "CCC=Cc1cc[c]c(OC(C)=O)c1 + [H]", "bond_dissociation_enthalpy_kj_per_mol": 478}
{"bond": "C-H", "radicals_formed": "CCC=Cc1[c]ccc(OC(C)=O)c1 + [H]", "bond_dissociation_enthalpy_kj_per_mol": 475}
{"bond": "C-H", "radicals_formed": "CCC=Cc1c[c]cc(OC(C)=O)c1 + [H]", "bond_dissociation_enthalpy_kj_per_mol": 473}
{"bond": "C-H", "radicals_formed": "CC[C]=Cc1cccc(OC(C)=O)c1 + [H]", "bond_dissociation_enthalpy_kj_per_mol": 452}
{"bond": "C-H", "radicals_formed": "CCC=[C]c1cccc(OC(C)=O)c1 + [H]", "bond_dissociation_enthalpy_kj_per_mol": 436}
{"bond": "C-H", "radicals_formed": "[CH2]CC=Cc1cccc(OC(C)=O)c1 + [H]", "bond_dissociation_enthalpy_kj_per_mol": 425}
{"bond": "C-C", "radicals_formed": "[CH2]C + [CH]=Cc1cccc(OC(C)=O)c1", "bond_dissociation_enthalpy_kj_per_mol": 421}
{"bond": "C-O", "radicals_formed": "CCC=Cc1c[c]ccc1 + CC([O])=O", "bond_dissociation_enthalpy_kj_per_mol": 418}
{"bond": "C-H", "radicals_formed": "[CH2]C(=O)Oc1cccc(C=CCC)c1 + [H]", "bond_dissociation_enthalpy_kj_per_mol": 412}
{"bond": "C-C", "radicals_formed": "CCC=Cc1cccc(O[C]=O)c1 + [CH3]", "bond_dissociation_enthalpy_kj_per_mol": 388}
{"bond": "C-H", "radicals_formed": "C[CH]C=Cc1cccc(OC(C)=O)c1 + [H]", "bond_dissociation_enthalpy_kj_per_mol": 338}
{"bond": "C-O", "radicals_formed": "CCC=Cc1cccc([O])c1 + C[C]=O", "bond_dissociation_enthalpy_kj_per_mol": 318}
{"bond": "C-C", "radicals_formed": "[CH3] + [CH2]C=Cc1cccc(OC(C)=O)c1", "bond_dissociation_enthalpy_kj_per_mol": 296}